Bond strengths, computed (isolated molecules, 298.15 K, ±1.8 kJ/mol)

C1CCCSCCC1:

{"bond": "C-H", "radicals_formed": "[CH]1CCCCCSC1 + [H] (hydrogen atom)", "bond_dissociation_enthalpy_kj_per_mol": 397.7}
{"bond": "C-H", "radicals_formed": "[CH]1CCCSCCC1 + [H] (hydrogen atom)", "bond_dissociation_enthalpy_kj_per_mol": 393.2}
{"bond": "C-H", "radicals_formed": "[CH]1CCCCSCC1 + [H] (hydrogen atom)", "bond_dissociation_enthalpy_kj_per_mol": 390.1}
{"bond": "C-H", "radicals_formed": "[CH]1CCCCCCS1 + [H] (hydrogen atom)", "bond_dissociation_enthalpy_kj_per_mol": 385.0}

C1CCNCNC1:

{"bond": "C-H", "radicals_formed": "[CH]1CCNCNC1 + [H] (hydrogen atom)", "bond_dissociation_enthalpy_kj_per_mol": 401.7}
{"bond": "N-H", "radicals_formed": "C1CCNC[N]C1 + [H] (hydrogen atom)", "bond_dissociation_enthalpy_kj_per_mol": 391.6}
{"bond": "C-H", "radicals_formed": "[CH]1NCCCCN1 + [H] (hydrogen atom)", "bond_dissociation_enthalpy_kj_per_mol": 374.3}
{"bond": "C-H", "radicals_formed": "[CH]1CCCNCN1 + [H] (hydrogen atom)", "bond_dissociation_enthalpy_kj_per_mol": 373.2}

C1CCNCSCC1:

{"bond": "C-H", "radicals_formed": "[CH]1CCNCSCC1 + [H] (hydrogen atom)", "bond_dissociation_enthalpy_kj_per_mol": 403.0}
{"bond": "C-H", "radicals_formed": "[CH]1CCCNCSC1 + [H] (hydrogen atom)", "bond_dissociation_enthalpy_kj_per_mol": 400.7}
{"bond": "C-H", "radicals_formed": "[CH]1CCCSCNC1 + [H] (hydrogen atom)", "bond_dissociation_enthalpy_kj_per_mol": 396.2}
{"bond": "C-H", "radicals_formed": "[CH]1CCCCSCN1 + [H] (hydrogen atom)", "bond_dissociation_enthalpy_kj_per_mol": 385.4}
{"bond": "N-H", "radicals_formed": "C1CC[N]CSCC1 + [H] (hydrogen atom)", "bond_dissociation_enthalpy_kj_per_mol": 384.9}
{"bond": "C-H", "radicals_formed": "[CH]1CCCCNCS1 + [H] (hydrogen atom)", "bond_dissociation_enthalpy_kj_per_mol": 379.6}
{"bond": "C-H", "radicals_formed": "[CH]1NCCCCCS1 + [H] (hydrogen atom)", "bond_dissociation_enthalpy_kj_per_mol": 370.8}

C1CCNOCC1:

{"bond": "C-H", "radicals_formed": "[CH]1CCNOCC1 + [H] (hydrogen atom)", "bond_dissociation_enthalpy_kj_per_mol": 413.5}
{"bond": "C-H", "radicals_formed": "[CH]1CCCONC1 + [H] (hydrogen atom)", "bond_dissociation_enthalpy_kj_per_mol": 409.0}
{"bond": "C-H", "radicals_formed": "[CH]1CCCNOC1 + [H] (hydrogen atom)", "bond_dissociation_enthalpy_kj_per_mol": 407.2}
{"bond": "C-H", "radicals_formed": "[CH]1CCCCNO1 + [H] (hydrogen atom)", "bond_dissociation_enthalpy_kj_per_mol": 400.9}
{"bond": "C-H", "radicals_formed": "[CH]1CCCCON1 + [H] (hydrogen atom)", "bond_dissociation_enthalpy_kj_per_mol": 389.5}
{"bond": "N-H", "radicals_formed": "C1CC[N]OCC1 + [H] (hydrogen atom)", "bond_dissociation_enthalpy_kj_per_mol": 370.8}

C1CCOSCC1:

{"bond": "C-H", "radicals_formed": "[CH]1CCCSOC1 + [H] (hydrogen atom)", "bond_dissociation_enthalpy_kj_per_mol": 408.8}
{"bond": "C-H", "radicals_formed": "[CH]1CCOSCC1 + [H] (hydrogen atom)", "bond_dissociation_enthalpy_kj_per_mol": 403.6}
{"bond": "C-H", "radicals_formed": "[CH]1CCCOSC1 + [H] (hydrogen atom)", "bond_dissociation_enthalpy_kj_per_mol": 402.2}
{"bond": "C-H", "radicals_formed": "[CH]1CCCCSO1 + [H] (hydrogen atom)", "bond_dissociation_enthalpy_kj_per_mol": 395.3}
{"bond": "C-H", "radicals_formed": "[CH]1CCCCOS1 + [H] (hydrogen atom)", "bond_dissociation_enthalpy_kj_per_mol": 370.2}

C1CCSCNC1:

{"bond": "C-H", "radicals_formed": "[CH]1CCSCNC1 + [H] (hydrogen atom)", "bond_dissociation_enthalpy_kj_per_mol": 403.9}
{"bond": "C-H", "radicals_formed": "[CH]1CCNCSC1 + [H] (hydrogen atom)", "bond_dissociation_enthalpy_kj_per_mol": 397.7}
{"bond": "N-H", "radicals_formed": "C1CCSC[N]C1 + [H] (hydrogen atom)", "bond_dissociation_enthalpy_kj_per_mol": 392.1}
{"bond": "C-H", "radicals_formed": "[CH]1CCCNCS1 + [H] (hydrogen atom)", "bond_dissociation_enthalpy_kj_per_mol": 378.4}
{"bond": "C-H", "radicals_formed": "[CH]1CCCSCN1 + [H] (hydrogen atom)", "bond_dissociation_enthalpy_kj_per_mol": 372.2}
{"bond": "C-H", "radicals_formed": "[CH]1NCCCCS1 + [H] (hydrogen atom)", "bond_dissociation_enthalpy_kj_per_mol": 360.4}

C1CCSCSCC1:

{"bond": "C-H", "radicals_formed": "[CH]1CCSCSCC1 + [H] (hydrogen atom)", "bond_dissociation_enthalpy_kj_per_mol": 401.3}
{"bond": "C-H", "radicals_formed": "[CH]1CCCSCSC1 + [H] (hydrogen atom)", "bond_dissociation_enthalpy_kj_per_mol": 394.8}
{"bond": "C-H", "radicals_formed": "[CH]1CCCCSCS1 + [H] (hydrogen atom)", "bond_dissociation_enthalpy_kj_per_mol": 382.1}
{"bond": "C-H", "radicals_formed": "[CH]1SCCCCCS1 + [H] (hydrogen atom)", "bond_dissociation_enthalpy_kj_per_mol": 358.0}